Enthalpies of isomers, calculated (gas phase, 298.15 K, machine-learned potential, ±0.008 eV):

C6H7NO3S:

| isomer | relative enthalpy (eV) |
| --- | --- |
| CS(=O)(=O)CC(=O)/C=C/C#N | 0.000 |
| CS(=O)(=O)CC(=O)/C=C\C#N | 0.083 |

C7H10FN:

| isomer | relative enthalpy (eV) |
| --- | --- |
| NC[C@@H]1C=C[C@@H](F)C=C1 | 0.000 |
| NC[C@@H]1C=C[C@H](F)C=C1 | 0.004 |

C5H8ClNO:

| isomer | relative enthalpy (eV) |
| --- | --- |
| NC(=O)[C@@H]1C[C@@H](Cl)C1 | 0.000 |
| NC(=O)[C@@H]1C[C@H](Cl)C1 | 0.003 |